## Conformers of C#C[C@H](CC=O)COC(C)=O (computed, gas phase, atoms numbered as in the SMILES, hydrogens last, ±0.1 kcal/mol)

| conformer | shape | relative energy (kcal/mol) |
| --- | --- | --- |
| 1 | C2-C3-C4-C5 155°; C3-C4-C5-O6 -10°; C2-C3-C7-O8 178°; C3-C7-O8-C9 82°; C7-O8-C9-C10 -175° | 0.00 |
| 2 | C2-C3-C4-C5 170°; C3-C4-C5-O6 -18°; C2-C3-C7-O8 59°; C3-C7-O8-C9 96°; C7-O8-C9-C10 176° | 0.12 |
| 3 | C2-C3-C4-C5 159°; C3-C4-C5-O6 -14°; C2-C3-C7-O8 -164°; C3-C7-O8-C9 -91°; C7-O8-C9-C10 177° | 0.13 |
| 4 | C2-C3-C4-C5 167°; C3-C4-C5-O6 -6°; C2-C3-C7-O8 66°; C3-C7-O8-C9 -173°; C7-O8-C9-C10 180° | 0.82 |
| 5 | C2-C3-C4-C5 163°; C3-C4-C5-O6 -5°; C2-C3-C7-O8 -64°; C3-C7-O8-C9 175°; C7-O8-C9-C10 180° | 1.22 |